Geometry, computed (gas phase, Å, at the energy minimum)

C[S@@](=O)/C=C(\O)Cc1ccncc1, C9H11NO2S

Rotational constants (GHz): 1.435, 0.360, 0.333

24
C[S@@](=O)/C=C(\O)Cc1ccncc1 C9H11NO2S
C -2.993 1.600 1.243
S -2.822 1.077 -0.467
O -2.797 2.347 -1.271
C -1.168 0.489 -0.390
C -0.121 1.243 -0.779
O -0.206 2.510 -1.198
C 1.300 0.752 -0.806
C 1.495 -0.634 -0.271
C 1.421 -1.749 -1.100
C 1.583 -3.015 -0.550
N 1.810 -3.239 0.746
C 1.883 -2.164 1.536
C 1.734 -0.860 1.081
H -2.217 2.331 1.456
H -2.893 0.726 1.884
H -3.982 2.038 1.348
H -1.043 -0.543 -0.100
H -1.166 2.725 -1.300
H 1.642 0.816 -1.841
H 1.894 1.469 -0.237
H 1.239 -1.636 -2.160
H 1.530 -3.893 -1.181
H 2.073 -2.358 2.584
H 1.805 -0.032 1.774

N#Cc1ccc(C(N)=O)cc1, C8H6N2O

Rotational constants (GHz): 3.824, 0.578, 0.507

17
N#Cc1ccc(C(N)=O)cc1 C8H6N2O
N -3.952 -1.156 2.083
C -2.945 -0.907 1.567
C -1.697 -0.597 0.930
C -0.525 -1.228 1.355
C 0.676 -0.929 0.733
C 0.720 0.006 -0.300
C 2.056 0.277 -0.923
N 2.173 1.450 -1.608
O 2.969 -0.521 -0.837
C -0.454 0.627 -0.724
C -1.664 0.326 -0.115
H -0.566 -1.944 2.162
H 1.595 -1.412 1.030
H 1.540 2.207 -1.429
H 3.096 1.683 -1.927
H -0.441 1.323 -1.552
H -2.580 0.794 -0.445

Cc1ccc(COCC(F)(F)F)cc1, C10H11F3O

Rotational constants (GHz): 1.547, 0.314, 0.300

25
Cc1ccc(COCC(F)(F)F)cc1 C10H11F3O
C 1.270 3.675 -0.941
C 0.709 2.422 -0.331
C -0.600 2.023 -0.582
C -1.118 0.865 -0.007
C -0.340 0.087 0.842
C -0.887 -1.169 1.460
O -0.070 -2.314 1.203
C 0.125 -2.619 -0.147
C -0.987 -3.471 -0.723
F -1.170 -4.596 -0.034
F -2.162 -2.827 -0.752
F -0.688 -3.809 -1.984
C 0.974 0.483 1.099
C 1.490 1.631 0.517
H 2.270 3.505 -1.338
H 0.637 4.033 -1.751
H 1.342 4.469 -0.197
H -1.220 2.616 -1.243
H -2.134 0.562 -0.227
H -0.897 -1.094 2.546
H -1.910 -1.339 1.120
H 0.218 -1.728 -0.772
H 1.040 -3.203 -0.224
H 1.594 -0.123 1.747
H 2.513 1.921 0.719

CC[C@@]1(S(=O)(=O)C2CCNCC2)[C@H](OC)[C@H]1OCN(C)C, C14H28N2O4S

Rotational constants (GHz): 0.564, 0.163, 0.148

49
CC[C@@]1(S(=O)(=O)C2CCNCC2)[C@H](OC)[C@H]1OCN(C)C C14H28N2O4S
C -0.387 3.252 0.522
C 0.549 2.067 0.731
C 0.048 0.733 0.202
S -0.048 0.560 -1.567
O -0.732 1.718 -2.074
O -0.568 -0.740 -1.877
C 1.640 0.668 -2.142
C 1.615 0.563 -3.668
C 3.039 0.636 -4.198
N 3.834 -0.430 -3.605
C 3.938 -0.271 -2.162
C 2.557 -0.385 -1.532
C 0.306 -0.489 1.071
O 0.688 -1.700 0.531
C 0.055 -2.786 1.183
C -1.087 0.030 0.911
O -1.687 0.715 1.964
C -2.174 -0.166 2.951
N -3.203 -1.032 2.434
C -4.406 -0.282 2.109
C -3.489 -2.102 3.370
H -0.518 3.479 -0.531
H -1.364 3.036 0.950
H 0.020 4.129 1.024
H 1.531 2.273 0.297
H 0.711 1.935 1.801
H 1.966 1.673 -1.856
H 1.008 1.365 -4.087
H 1.174 -0.392 -3.952
H 3.035 0.510 -5.280
H 3.453 1.634 -3.978
H 4.756 -0.445 -4.019
H 4.586 -1.054 -1.769
H 4.379 0.700 -1.884
H 2.631 -0.256 -0.453
H 2.143 -1.375 -1.719
H 0.794 -0.233 2.010
H -1.032 -2.704 1.112
H 0.344 -2.831 2.237
H 0.388 -3.689 0.681
H -1.744 -0.560 0.285
H -2.535 0.487 3.758
H -1.363 -0.797 3.331
H -4.876 0.146 3.007
H -5.122 -0.941 1.623
H -4.158 0.527 1.428
H -2.586 -2.683 3.555
H -3.870 -1.732 4.334
H -4.241 -2.762 2.942

CC[C@]1(S(=O)(=O)C2CCNCC2)[C@H](OC)[C@@H]1OCN(C)C, C14H28N2O4S

Rotational constants (GHz): 0.555, 0.156, 0.140

49
CC[C@]1(S(=O)(=O)C2CCNCC2)[C@H](OC)[C@@H]1OCN(C)C C14H28N2O4S
C 2.342 0.216 -0.857
C 1.386 -0.507 0.089
C -0.025 0.043 0.137
S -1.192 -0.591 -1.024
O -1.131 -2.026 -0.956
O -2.446 0.073 -0.769
C -0.643 -0.104 -2.650
C -1.625 -0.666 -3.677
C -1.187 -0.236 -5.078
N -1.023 1.204 -5.233
C -0.125 1.754 -4.227
C -0.513 1.408 -2.789
C -0.285 1.425 0.690
O 0.838 2.157 1.028
C 0.570 3.029 2.117
C -0.681 0.247 1.518
O 0.077 -0.050 2.630
C -0.050 -1.422 2.975
N 0.797 -1.682 4.099
C 0.299 -1.026 5.297
C 0.922 -3.114 4.308
H 3.340 -0.209 -0.760
H 2.050 0.120 -1.901
H 2.396 1.273 -0.610
H 1.785 -0.445 1.101
H 1.321 -1.567 -0.167
H 0.327 -0.591 -2.778
H -1.666 -1.753 -3.603
H -2.623 -0.277 -3.466
H -0.227 -0.703 -5.316
H -1.906 -0.586 -5.817
H -1.928 1.654 -5.158
H 0.877 1.367 -4.433
H -0.082 2.836 -4.352
H -1.475 1.866 -2.545
H 0.232 1.802 -2.095
H -1.104 1.991 0.257
H 0.288 2.459 3.003
H -0.228 3.730 1.863
H 1.486 3.579 2.309
H -1.741 0.028 1.589
H 0.260 -2.049 2.135
H -1.116 -1.628 3.190
H 0.213 0.042 5.118
H 1.001 -1.188 6.112
H -0.685 -1.415 5.599
H 1.338 -3.582 3.418
H -0.040 -3.594 4.540
H 1.599 -3.294 5.141

CCCC(=C=O)[S@@](C)=O, C6H10O2S

Rotational constants (GHz): 1.704, 1.161, 0.852

19
CCCC(=C=O)[S@@](C)=O C6H10O2S
C 0.095 2.160 -1.025
C -0.416 0.916 -1.733
C 0.414 -0.330 -1.420
C 0.432 -0.686 0.049
C 1.476 -0.576 0.836
O 2.377 -0.531 1.569
S -1.122 -1.117 0.812
C -0.494 -1.850 2.330
O -1.843 0.107 1.215
H -0.477 3.038 -1.322
H 0.002 2.055 0.055
H 1.143 2.346 -1.264
H -1.455 0.739 -1.451
H -0.399 1.063 -2.814
H 0.021 -1.186 -1.972
H 1.442 -0.181 -1.753
H -1.378 -2.143 2.889
H 0.062 -1.104 2.897
H 0.119 -2.719 2.103